Enthalpies of homolysis of Sc1ccc(Cl)nn1, calculated (isolated molecules, 298.15 K, from a machine-learned potential, ±1.9 kJ/mol)

bond	radicals formed	enthalpy of homolysis (kJ/mol)
C-H	Sc1c[c]c(Cl)nn1 + [H]	473
C-H	Sc1[c]cc(Cl)nn1 + [H]	468
C-Cl	Sc1cc[c]nn1 + [Cl]	389
S-H	[S]c1ccc(Cl)nn1 + [H]	364
C-S	[SH] + Clc1cc[c]nn1	362